Conformers (computed, isolated molecules, atoms numbered as in the SMILES, hydrogens last, ±0.1 kcal/mol):

**C=CC/C=C\CP(=O)(OC)OC**

| conformer | shape | energy above the lowest (kcal/mol) |
| --- | --- | --- |
| 1 | C1-C2-C3-C4 -112°; C2-C3-C4-C5 127°; C4-C5-C6-P7 -81°; C5-C6-P7-O8 80°; C6-P7-O9-C10 -174° | 0.00 |
| 2 | C1-C2-C3-C4 -113°; C2-C3-C4-C5 -102°; C4-C5-C6-P7 110°; C5-C6-P7-O8 62°; C6-P7-O9-C10 105° | 0.16 |
| 3 | C1-C2-C3-C4 -9°; C2-C3-C4-C5 98°; C4-C5-C6-P7 99°; C5-C6-P7-O8 59°; C6-P7-O9-C10 104° | 0.23 |
| 4 | C1-C2-C3-C4 122°; C2-C3-C4-C5 -101°; C4-C5-C6-P7 -97°; C5-C6-P7-O8 -58°; C6-P7-O9-C10 177° | 0.68 |
| 5 | C1-C2-C3-C4 9°; C2-C3-C4-C5 -93°; C4-C5-C6-P7 -104°; C5-C6-P7-O8 -52°; C6-P7-O9-C10 94° | 1.11 |

**C=CC/C=C/CS(C)(=O)=O**

| conformer | shape | energy above the lowest (kcal/mol) |
| --- | --- | --- |
| 1 | C1-C2-C3-C4 -115°; C2-C3-C4-C5 -117°; C4-C5-C6-S7 -117°; C5-C6-S7-C8 65° | 0.00 |
| 2 | C1-C2-C3-C4 7°; C2-C3-C4-C5 -120°; C4-C5-C6-S7 -119°; C5-C6-S7-C8 61° | 0.05 |
| 3 | C1-C2-C3-C4 116°; C2-C3-C4-C5 -120°; C4-C5-C6-S7 -116°; C5-C6-S7-C8 62° | 0.22 |
| 4 | C1-C2-C3-C4 118°; C2-C3-C4-C5 -11°; C4-C5-C6-S7 -117°; C5-C6-S7-C8 65° | 0.27 |
| 5 | C1-C2-C3-C4 -121°; C2-C3-C4-C5 119°; C4-C5-C6-S7 -118°; C5-C6-S7-C8 65° | 0.59 |

**CC(=O)C/C=C/CC(=O)OO**

| conformer | shape | energy above the lowest (kcal/mol) |
| --- | --- | --- |
| 1 | C1-C2-C4-C5 -173°; C2-C4-C5-C6 124°; C5-C6-C7-C8 -128°; C6-C7-C8-O9 -49°; C7-C8-O10-O11 179°; hydrogen bond O11-H···O9 1.84 Å | 0.00 |
| 2 | C1-C2-C4-C5 167°; C2-C4-C5-C6 -131°; C5-C6-C7-C8 -128°; C6-C7-C8-O9 -37°; C7-C8-O10-O11 177°; hydrogen bond O11-H···O9 1.84 Å | 0.14 |
| 3 | C1-C2-C4-C5 -85°; C2-C4-C5-C6 113°; C5-C6-C7-C8 -127°; C6-C7-C8-O9 -45°; C7-C8-O10-O11 178°; hydrogen bond O11-H···O9 1.84 Å | 0.43 |
| 4 | C1-C2-C4-C5 -75°; C2-C4-C5-C6 111°; C5-C6-C7-C8 113°; C6-C7-C8-O9 -27°; C7-C8-O10-O11 177°; hydrogen bond O11-H···O9 1.85 Å | 0.44 |

**CC(=O)C/C=C\CC(=O)OO**

| conformer | shape | energy above the lowest (kcal/mol) |
| --- | --- | --- |
| 1 | C1-C2-C4-C5 67°; C2-C4-C5-C6 65°; C5-C6-C7-C8 -101°; C6-C7-C8-O9 27°; C7-C8-O10-O11 -177°; hydrogen bond O11-H···O9 1.85 Å | 0.00 |
| 2 | C1-C2-C4-C5 -86°; C2-C4-C5-C6 123°; C5-C6-C7-C8 -96°; C6-C7-C8-O9 -77°; C7-C8-O10-O11 -175°; hydrogen bond O11-H···O9 1.85 Å | 0.08 |
| 3 | C1-C2-C4-C5 -78°; C2-C4-C5-C6 -75°; C5-C6-C7-C8 -141°; C6-C7-C8-O9 -36°; C7-C8-O10-O11 178°; hydrogen bond O11-H···O9 1.84 Å | 0.22 |
| 4 | C1-C2-C4-C5 -174°; C2-C4-C5-C6 -141°; C5-C6-C7-C8 -79°; C6-C7-C8-O9 80°; C7-C8-O10-O11 177°; hydrogen bond O11-H···O9 1.84 Å | 0.37 |
| 5 | C1-C2-C4-C5 177°; C2-C4-C5-C6 -88°; C5-C6-C7-C8 55°; C6-C7-C8-O9 -108°; C7-C8-O10-O11 -171°; hydrogen bond O11-H···O3 2.01 Å | 0.66 |